Interaction energies of SC1=CCCC1 and hydrogen cyanide, C#N, S···C, computed (gas phase, molecules kept rigid in the shapes that they have in contact, zero with the same shapes far apart, ±0.1 kcal/mol):

distance (Å): interaction energy (kcal/mol)
3.24: -2.8
3.44: -4.3
3.64: -4.7
3.84: -4.5
4.04: -4.0
4.34: -3.2
4.64: -2.5
5.14: -1.6
5.64: -1.1
6.64: -0.5
7.64: -0.2
9.64: -0.1